**Conformers (calculated, gas phase, atoms numbered as in the SMILES, hydrogens last, from a machine-learned potential, ±0.1 kcal/mol)**

C=C[C@H](C=O)/C=C/C1CCC1

conformer	shape	relative energy (kcal/mol)
1	C1-C2-C3-C4 -105°; C2-C3-C4-O5 -113°; C2-C3-C6-C7 -113°; C6-C7-C8-C9 128°	0.00
2	C1-C2-C3-C4 -112°; C2-C3-C4-O5 119°; C2-C3-C6-C7 -128°; C6-C7-C8-C9 -128°	0.26
3	C1-C2-C3-C4 -20°; C2-C3-C4-O5 113°; C2-C3-C6-C7 -124°; C6-C7-C8-C9 128°	0.44
4	C1-C2-C3-C4 -122°; C2-C3-C4-O5 135°; C2-C3-C6-C7 -4°; C6-C7-C8-C9 -49°	1.98

C=C[C@H](C=O)/C=C\C1CCC1

conformer	shape	relative energy (kcal/mol)
1	C1-C2-C3-C4 124°; C2-C3-C4-O5 105°; C2-C3-C6-C7 -111°; C6-C7-C8-C9 132°	0.00
2	C1-C2-C3-C4 123°; C2-C3-C4-O5 98°; C2-C3-C6-C7 -85°; C6-C7-C8-C9 -135°	0.07
3	C1-C2-C3-C4 -127°; C2-C3-C4-O5 -11°; C2-C3-C6-C7 -143°; C6-C7-C8-C9 -123°	0.09
4	C1-C2-C3-C4 -20°; C2-C3-C4-O5 122°; C2-C3-C6-C7 -166°; C6-C7-C8-C9 -112°	0.26
5	C1-C2-C3-C4 132°; C2-C3-C4-O5 2°; C2-C3-C6-C7 90°; C6-C7-C8-C9 -69°	1.80